Calculated positions (Å) and forces (eV/Å, ±0.009), a distorted molecule. Atoms in the order of the SMILES, hydrogens last

ClCCOCc1ccncc1:

Energy above the relaxed shape: 3.227 eV

Positions:
Cl1 -1.819 2.797 -1.160
C2 -1.293 1.623 -2.524
C3 -0.636 0.347 -1.803
O4 -1.416 -0.276 -1.041
C5 -0.664 -1.379 -0.365
C6 0.162 -0.761 0.772
C7 -0.102 0.327 1.357
C8 0.843 0.784 2.407
N9 1.911 0.057 2.844
C10 2.081 -1.063 2.208
C11 1.354 -1.431 1.172
H12 -0.697 1.978 -3.169
H13 -2.301 1.241 -2.943
H14 0.316 0.901 -1.318
H15 -0.151 -0.277 -2.711
H16 -1.536 -1.911 0.161
H17 -0.066 -1.913 -1.016
H18 -0.861 1.014 1.113
H19 0.434 1.742 3.050
H20 3.043 -1.547 2.335
H21 1.509 -2.357 0.635

Forces:
Cl1 0.677 -0.628 -1.336
C2 -6.678 -5.359 6.327
C3 6.178 5.742 -5.968
O4 -2.236 -4.405 3.797
C5 -3.751 2.730 3.462
C6 2.166 -5.951 -3.431
C7 1.208 6.310 4.938
C8 -1.852 0.500 1.466
N9 -2.547 3.848 0.855
C10 3.095 -0.758 -0.394
C11 -3.128 -2.046 -2.755
H12 4.287 3.221 -4.523
H13 1.675 0.977 0.346
H14 -1.587 -1.505 -0.405
H15 -1.005 0.888 1.624
H16 1.555 0.069 -1.175
H17 0.845 -1.266 -1.538
H18 -1.037 0.465 -0.316
H19 1.705 -2.382 -1.718
H20 -0.188 -0.350 0.613
H21 0.619 -0.096 0.131